# Proton affinities, computed (gas phase, 298.15 K, from a machine-learned potential, ±2 kJ/mol)

## C=CC(CN)OC(=O)CC1CC1

{"ion_formed": "C=CC(C[NH3+])OC(=O)CC1CC1", "atom": "N", "proton_affinity_kj_per_mol": 950.3}

## C=CC(CN)OC(=O)CC1CCC1

{"ion_formed": "C=CC(C[NH3+])OC(=O)CC1CCC1", "atom": "N", "proton_affinity_kj_per_mol": 950.4}

## C=CC(CN)OC(C)=O

{"ion_formed": "C=CC(C[NH3+])OC(C)=O", "atom": "N", "proton_affinity_kj_per_mol": 944.6}
{"ion_formed": "C=CC(CN)OC(C)=[OH+]", "atom": "O", "proton_affinity_kj_per_mol": 862.2}